# Bond dissociation enthalpy by substituent (computed, gas phase, 298.15 K, ±0.03 eV)

substituent	molecule	product	bond dissociation enthalpy (eV)
acetoxy	CC(=O)OCCc1cccc(OC(C)=O)c1	CC(=O)OCCc1c[c]cc(OC(C)=O)c1 + [H]	4.842
aminomethyl	CC(=O)Oc1cccc(CCCN)c1	CC(=O)Oc1c[c]cc(CCCN)c1 + [H]	4.885
phenyl	CC(=O)Oc1cccc(CCc2ccccc2)c1	CC(=O)Oc1c[c]cc(CCc2ccccc2)c1 + [H]	4.890
dimethylamino	CC(=O)Oc1cccc(CCN(C)C)c1	CC(=O)Oc1c[c]cc(CCN(C)C)c1 + [H]	4.891
methoxycarbonyl	COC(=O)CCc1cccc(OC(C)=O)c1	COC(=O)CCc1c[c]cc(OC(C)=O)c1 + [H]	4.894
formyl	CC(=O)Oc1cccc(CCC=O)c1	CC(=O)Oc1c[c]cc(CCC=O)c1 + [H]	4.895
ethynyl	C#CCCc1cccc(OC(C)=O)c1	C#CCCc1c[c]cc(OC(C)=O)c1 + [H]	4.897
chloro	CC(=O)Oc1cccc(CCCl)c1	CC(=O)Oc1c[c]cc(CCCl)c1 + [H]	4.901